Torsional energies, computed (isolated molecules, the rest relaxed at each angle, atoms numbered as in the SMILES, hydrogens last, from a machine-learned potential, ±0.004 eV)

CSc1ncccc1O:

C1-S2-C3-N4 angle (degrees): energy (eV)
-150: 0.274
-120: 0.111
-90: 0.051
-60: 0.015
-30: 0.000
0: 0.009
30: 0.000
60: 0.015
90: 0.051
120: 0.111
150: 0.274
180: 0.367

C[S@@](=O)/C=N/O:

C1-S2-C4-N5 angle (degrees): energy (eV)
-150: 0.124
-120: 0.091
-90: 0.128
-60: 0.148
-30: 0.097
0: 0.036
30: 0.021
60: 0.035
90: 0.015
120: 0.000
150: 0.043
180: 0.126

N#Cc1ccc([C@@H]2C=CCC2)cc1:

C5-C6-C7-C8 angle (degrees): energy (eV)
-150: 0.004
-120: 0.011
-90: 0.072
-60: 0.086
-30: 0.088
0: 0.052
30: 0.006
60: 0.012
90: 0.078
120: 0.086
150: 0.088
180: 0.050

C=CCC (1-butene):

C1-C2-C3-C4 angle (degrees): energy (eV)
-150: 0.040
-120: 0.000
-90: 0.037
-60: 0.092
-30: 0.050
0: 0.000
30: 0.050
60: 0.092
90: 0.037
120: 0.000
150: 0.040
180: 0.089

FCc1cncs1:

F1-C2-C3-C4 angle (degrees): energy (eV)
-150: 0.043
-120: 0.002
-90: 0.011
-60: 0.059
-30: 0.073
0: 0.065
30: 0.073
60: 0.059
90: 0.011
120: 0.002
150: 0.043
180: 0.087

O=[N+]([O-])/C=C/c1ccncc1:

O1-N2-C4-C5 angle (degrees): energy (eV)
-150: 0.043
-120: 0.163
-90: 0.252
-60: 0.164
-30: 0.045
0: 0.000
30: 0.045
60: 0.164
90: 0.252
120: 0.163
150: 0.043
180: 0.000